## Geometry, calculated (gas phase, Å, at the energy minimum)

### CC(=O)OC[C@@H](Br)OC(F)(F)F, C5H6BrF3O3

18
C5H6BrF3O3
O 1.183 0.981 1.487
O -0.733 -0.199 -1.744
H -1.015 -0.932 2.475
H 1.515 -1.379 -1.303
F -1.882 1.655 -2.206
C 0.453 0.473 -1.387
H 2.299 -0.022 -0.441
C 0.709 -0.123 1.549
F -2.874 -0.247 -1.985
F -2.076 0.772 -0.262
H 0.251 1.351 -0.783
Br 1.378 1.101 -2.975
O 0.726 -0.991 0.510
H 0.494 -1.669 2.994
C 0.022 -0.725 2.733
C 1.355 -0.507 -0.676
C -1.875 0.494 -1.555
H 0.068 -0.034 3.567

Rotational constants (GHz): 0.754, 0.524, 0.351

### CC[C@@H]1CCSN1, C5H11NS

18
C5H11NS
H -1.859 1.191 -1.674
H -0.504 1.570 0.866
C 0.198 -0.002 -0.206
H -1.838 -0.319 0.351
C -1.198 -0.513 -0.515
H 2.176 0.153 2.495
C 2.066 0.124 1.414
H -1.182 -0.114 -2.638
H -2.799 -0.278 -1.956
H 1.156 -1.731 0.727
H 0.837 -0.105 -1.089
H 2.992 -0.236 0.973
H -1.148 -1.598 -0.623
H 0.132 -0.767 1.793
S 1.734 1.802 0.743
C 0.860 -0.713 0.980
C -1.799 0.109 -1.767
N 0.176 1.426 0.125

Rotational constants (GHz): 4.483, 1.423, 1.151

### Nc1cc(C(=O)c2nnc(F)o2)c(O)cc1CCO, C11H10FN3O4

29
C11H10FN3O4
H 3.370 1.815 1.165
H 1.383 2.541 -1.052
O -1.164 -0.834 -3.400
F -4.134 -4.575 -2.837
C -0.560 -0.228 -1.194
C 0.207 0.871 -1.637
C -0.041 0.341 1.121
O 2.656 0.785 2.819
C -1.217 -1.057 -2.190
H 1.428 3.386 1.179
H 3.211 2.776 2.650
H -0.141 0.544 -3.452
N -2.976 -3.992 -0.930
C 0.704 1.455 0.668
C -3.323 -3.838 -2.155
N -0.203 0.126 2.497
O 0.374 1.188 -2.930
H 3.538 0.467 3.015
C 2.756 1.982 2.053
C -0.661 -0.470 0.192
H -0.656 -0.753 2.694
N -2.101 -2.926 -0.698
C -2.020 -2.256 -1.801
H 0.739 2.496 2.534
H 0.671 0.189 3.000
C 0.823 1.689 -0.690
H -1.231 -1.320 0.533
C 1.356 2.400 1.640
O -2.790 -2.800 -2.792

Rotational constants (GHz): 0.827, 0.180, 0.152

### N[C@@]12CCCCC[C@@H]1[C@H]1NCCC[C@@H]1[C@@H]2C(=O)Nc1ccccc1, C20H29N3O

53
C20H29N3O
O -1.393 0.503 0.128
C -3.459 3.820 1.702
H -1.332 6.056 3.086
H 1.025 -1.911 4.247
H 1.638 0.170 2.945
H 1.809 1.104 0.072
H 2.321 -1.087 0.903
H -1.061 -3.166 -1.299
C -0.571 -2.477 -3.282
H -0.032 -0.324 2.668
H 0.764 2.590 1.033
H -0.426 -3.543 -3.469
H -0.555 -2.940 2.698
C 1.290 -1.957 3.190
N -0.178 2.275 0.884
H -1.442 -1.488 -1.543
C -3.041 4.956 2.384
H 0.599 -2.011 -5.013
N 0.834 -3.165 1.098
C 1.101 -0.388 -1.349
C 0.328 0.343 -2.445
H 1.403 -2.533 -1.336
H 2.358 -2.175 3.126
C -0.692 -2.247 -1.765
C 0.599 -1.848 -1.053
C 0.426 -1.916 0.467
C 1.274 -0.787 1.024
H 0.325 -3.938 0.685
N 2.502 -0.475 -1.779
H -0.625 -1.686 0.700
H 2.892 0.453 -1.895
H 3.065 -0.953 -1.087
H 0.633 1.396 -2.432
H -0.728 0.337 -2.188
H -4.514 3.636 1.559
H -3.763 5.658 2.774
H -1.516 -2.209 -3.761
C -1.678 5.179 2.558
H 1.522 -2.074 -3.531
H -2.873 2.025 0.666
C 0.521 -3.097 2.529
H 1.468 0.173 -4.267
C 1.012 -0.612 2.509
C -0.755 4.276 2.056
C 1.014 0.354 0.033
C -0.312 1.029 0.329
C -2.544 2.904 1.191
C -1.180 3.134 1.371
C 0.534 -0.212 -3.858
H 0.796 -4.046 2.990
H 0.305 4.451 2.197
H -0.268 0.175 -4.492
C 0.578 -1.734 -3.957

Rotational constants (GHz): 0.350, 0.158, 0.128

### N[C@@]12CCCCC[C@@H]1[C@H]1NCCC[C@H]1[C@@H]2C(=O)Nc1ccccc1, C20H29N3O

53
C20H29N3O
H 1.707 0.892 1.035
C -3.250 -0.866 -1.979
H 2.375 3.544 -1.156
C 4.884 2.362 -3.107
H -1.276 0.828 -0.882
H -1.410 2.364 0.752
C 1.477 -1.144 1.665
C -0.497 -2.106 3.001
H 1.485 -2.912 2.873
H 4.530 4.242 -2.127
H -0.750 -0.140 3.835
H 1.208 -1.666 0.746
C -1.399 -1.204 -0.277
C 0.995 0.308 1.619
N -0.459 2.085 0.968
O 1.074 -1.011 -1.727
C -2.067 -1.726 -1.547
H -2.220 0.816 2.159
C -1.588 -0.021 1.848
H -2.820 -1.753 1.283
H 2.569 -1.123 1.676
N -3.444 0.011 0.269
H -0.232 2.488 1.870
C 3.163 0.682 -2.801
H -2.909 0.106 -2.342
H 1.031 0.723 2.632
C -0.395 0.612 1.043
C 2.438 1.573 -2.007
C 0.636 0.025 -1.257
H -5.021 -0.006 -1.087
H 1.371 -1.421 3.784
H 0.780 1.981 -0.850
C 1.011 -1.929 2.883
H -1.324 -1.811 -2.339
H 5.831 2.662 -3.532
C 4.154 3.247 -2.320
C 4.380 1.088 -3.340
C -4.185 -0.645 -0.804
N 1.201 1.259 -1.425
H -2.433 -2.737 -1.345
H -2.240 -1.013 3.593
C -0.619 0.093 -0.412
H -4.077 0.276 1.014
C -2.394 -0.844 0.831
H -0.726 -1.978 0.094
H -4.597 -1.616 -0.483
H 4.937 0.392 -3.951
C 2.941 2.857 -1.773
C -1.273 -0.795 3.131
H -0.700 -2.710 3.888
H -0.872 -2.683 2.153
H 2.777 -0.307 -2.979
H -3.783 -1.349 -2.798

Rotational constants (GHz): 0.399, 0.159, 0.138

### N[C@@]12CCCCC[C@H]1[C@@H]1NCCC[C@@H]1[C@@H]2C(=O)Nc1ccccc1, C20H29N3O

53
C20H29N3O
H 3.276 -1.432 -1.313
H 3.509 -0.092 -2.938
N 2.663 -1.753 -0.575
C 1.744 -0.681 -0.169
C -3.064 3.584 3.013
N -0.834 0.436 1.355
C -2.631 1.995 1.256
N -1.671 -0.795 -1.172
H -3.341 -3.423 0.064
H 1.444 -1.917 1.590
H -0.298 -2.141 -2.068
H -1.725 3.486 4.683
H 0.570 -0.027 -3.411
H 4.264 0.594 -0.839
H 1.872 2.218 -1.819
C -0.354 -1.441 -1.224
C -1.216 2.026 3.212
C -1.983 3.072 3.718
H -4.223 3.420 1.209
C -0.127 -2.195 0.103
H -1.224 0.114 0.466
C -1.541 1.481 1.968
C 1.366 -0.360 -2.740
C -2.772 -1.773 -1.201
C 2.447 0.584 0.333
H 0.439 -3.093 -0.144
O 0.723 -0.068 2.949
H -2.879 1.567 0.292
H -3.661 -1.280 -0.805
H 1.599 -1.383 -3.040
H -1.972 -3.770 -0.972
C 2.810 1.680 -1.983
C -2.426 -2.999 -0.346
H -0.382 1.629 3.765
C 0.831 -1.312 0.921
H -1.267 -3.473 1.420
H 3.821 2.129 -0.142
C -1.442 -2.625 0.757
H 2.983 0.335 1.253
C 0.770 -0.393 -1.333
C 3.411 1.251 -0.643
H -1.766 -0.159 -1.955
H 3.493 2.394 -2.446
C 2.606 0.524 -2.963
H -3.649 4.396 3.420
H 0.324 0.584 -1.124
C 0.225 -0.265 1.851
H -1.867 -1.829 1.369
H 2.559 0.921 -3.978
H 1.685 1.315 0.614
H 3.261 -1.994 0.208
H -2.997 -2.092 -2.224
C -3.385 3.036 1.774

Rotational constants (GHz): 0.324, 0.193, 0.159